Bond dissociation enthalpies, computed (isolated molecules, 298.15 K, ±2 kJ/mol)

CCC1CC(CN)CCC1=O

bond,radicals formed,bond dissociation enthalpy (kJ/mol)
C-H,[CH2]CC1CC(CN)CCC1=O + [H],424
N-H,CCC1CC(C[NH])CCC1=O + [H],418
C-H,CCC1[CH]C(CN)CCC1=O + [H],414
C-H,CCC1CC(CN)[CH]CC1=O + [H],414
C-H,C[CH]C1CC(CN)CCC1=O + [H],413
C-H,CCC1C[C](CN)CCC1=O + [H],409
C-H,CCC1CC([CH]N)CCC1=O + [H],386
C-H,CCC1CC(CN)C[CH]C1=O + [H],384
C-C,[CH3] + [CH2]C1CC(CN)CCC1=O,376
C-H,CC[C]1CC(CN)CCC1=O + [H],369
C-N,[CH2]C1CCC(=O)C(CC)C1 + [NH2],359
C-C,CCC1C[CH]CCC1=O + [CH2]N,342
C-C,[CH2]C + NCC1C[CH]C(=O)CC1,335

O=[N+]([O-])c1nc(C2CC2)cs1

bond,radicals formed,bond dissociation enthalpy (kJ/mol)
C-H,O=[N+]([O-])c1nc(C2CC2)[c]s1 + [H],494
C-C,O=[N+]([O-])c1n[c]cs1 + [CH]1CC1,488
C-H,O=[N+]([O-])c1nc(C2[CH]C2)cs1 + [H],454
C-H,O=[N+]([O-])c1nc([C]2CC2)cs1 + [H],416
C-N,O=[N+][O-] + [c]1nc(C2CC2)cs1,268